**Conformers, computed (gas phase, atoms numbered as in the SMILES, hydrogens last, ±0.1 kcal/mol)**

**CC(=O)N[C@@H]1CCC[C@H]1S(C)(=O)=O**

conformer  shape                                                                                     energy above the lowest (kcal/mol)
1          C1-C2-N4-C5 177°; C2-N4-C5-C6 -173°; C8-C9-S10-C11 -171°                                  0.00
2          C1-C2-N4-C5 174°; C2-N4-C5-C6 67°; C8-C9-S10-C11 -73°                                     0.42
3          C1-C2-N4-C5 178°; C2-N4-C5-C6 -168°; C8-C9-S10-C11 -164°                                  0.93
4          C1-C2-N4-C5 -168°; C2-N4-C5-C6 -68°; C8-C9-S10-C11 -62°; hydrogen bond N4-H···O13 2.19 Å  1.92
5          C1-C2-N4-C5 -173°; C2-N4-C5-C6 63°; C8-C9-S10-C11 -176°                                   2.23

**CC(=O)O[C@@H]1CCC[C@@H]1C**

conformer  shape                                 energy above the lowest (kcal/mol)
1          C1-C2-O4-C5 -180°; C2-O4-C5-C6 -83°   0.00
2          C1-C2-O4-C5 -180°; C2-O4-C5-C6 -82°   0.05
3          C1-C2-O4-C5 -179°; C2-O4-C5-C6 -149°  0.14
4          C1-C2-O4-C5 179°; C2-O4-C5-C6 -153°   0.81
5          C1-C2-O4-C5 -180°; C2-O4-C5-C6 -166°  0.98